Tautomeric equilibria, calculated (isolated molecules, 298.15 K, machine-learned potential, ±2 kJ/mol):

tautomer A: tautomer B | ΔH (A to B) (kJ/mol) | ΔG (A to B) (kJ/mol) | B at equilibrium (%)
- C(#CC(Nc1ncc[nH]1)C1CC1)c1cccc2c[nH]cc12: C(#CC(N=c1[nH]cc[nH]1)C1CC1)c1cccc2c[nH]cc12 | 37.8 | 35.2 | <1
- CSC1CC(C#N)CCC1=O: CSC1=C(O)CCC(C#N)C1 | 14.7 | 15.8 | <1
- CSC1CC(C#N)CCC1=O: CSC1CC(C#N)CC=C1O | 32.5 | 34.2 | <1
- NC(=O)C(N)C(=O)NCC=O: N=C(O)C(=N)C(O)NCC=O | 161.1 | 162.9 | <1
- NC(=O)C(N)C(=O)NCC=O: NC(O)=C(N)C(=O)NCC=O | 45.2 | 47.1 | <1
- NC(=O)C(N)C(=O)NCC=O: NC(O)=C(N)C(O)=NCC=O | 109.3 | 112.6 | <1
- NC(=O)C(N)C(=O)NCC=O: NC(=O)C(N)=C(O)NCC=O | 47.6 | 48.2 | <1